# Computed electron affinities of radicals (gas phase, 298.15 K, from a machine-learned potential, ±0.6 kcal/mol)

| radical | anion | electron affinity (kcal/mol) |
| --- | --- | --- |
| [O]C(=O)c1ccc2cccc(C=O)c2c1 | O=Cc1cccc2ccc(C(=O)[O-])cc12 | 89.1 |
| [O]Cc1ccc2cccc(C=O)c2c1 | O=Cc1cccc2ccc(C[O-])cc12 | 56.5 |